# Calculated torsional profiles (gas phase, the rest relaxed at each angle, atoms numbered as in the SMILES, hydrogens last, from a machine-learned potential, ±0.1 kcal/mol)

## C1CC([C@@H]2CO2)=NO1

C2-C3-C4-C5 angle (degrees)  energy (kcal/mol)
0                            1.1
60                           1.4
120                          2.4
180                          2.9
240                          3.9
300                          5.7

## C#CCC(=C)C=C

C2-C3-C4-C5 angle (degrees)  energy (kcal/mol)
0                            0.0
60                           3.2
120                          1.0
180                          6.9
240                          1.0
300                          3.2

## CP(C)[C@@H]1CC=CCC1

C1-P2-C4-C5 angle (degrees)  energy (kcal/mol)
0                            3.7
60                           1.0
120                          5.4
180                          1.0
240                          3.8
300                          0.0